Bond lengths and angles of O/N=C/c1ccncc1O (computed, gas phase, atoms numbered as in the SMILES, hydrogens last)

bond: length (Å)
- O1-N2: 1.390
- N2=C3: 1.281
- C3-C4: 1.455
- C4:C5: 1.398
- C5:C6: 1.382
- C6:N7: 1.340
- N7:C8: 1.327
- C8:C9: 1.398
- C9-O10: 1.345
- C9:C4: 1.400

angle: value (degrees)
- O1-N2-C3: 111.4
- N2-C3-C4: 120.8
- C3-C4-C5: 119.6
- C3-C4-C9: 123.1
- C5-C4-C9: 117.4
- C4-C5-C6: 119.8
- C5-C6-N7: 122.9
- C6-N7-C8: 117.7
- N7-C8-C9: 123.8
- C8-C9-O10: 117.9
- C8-C9-C4: 118.4
- O10-C9-C4: 123.7